Calculated conformers (gas phase, atoms numbered as in the SMILES, hydrogens last, machine-learned potential, ±0.4 kJ/mol):

CC[C@H]1N[C@H]1CC:

| conformer | shape | relative energy (kJ/mol) |
| --- | --- | --- |
| 1 | C1-C2-C3-N4 81°; N4-C5-C6-C7 -82° | 0.00 |
| 2 | C1-C2-C3-N4 -155°; N4-C5-C6-C7 -79° | 0.21 |
| 3 | C1-C2-C3-N4 74°; N4-C5-C6-C7 157° | 7.02 |
| 4 | C1-C2-C3-N4 -168°; N4-C5-C6-C7 167° | 7.53 |

CCN(c1cc(O)n(C)n1)[C@H](Cl)S(=O)(=O)[C@H]1CCO[C@H](C)CC1:

| conformer | shape | relative energy (kJ/mol) |
| --- | --- | --- |
| 1 | C1-C2-N3-C4 -87°; C2-N3-C4-C5 12°; C5-C6-O7-H30 0°; C2-N3-C11-Cl12 59°; N3-C11-S13-O14 -61° | 0.00 |
| 2 | C1-C2-N3-C4 64°; C2-N3-C4-C5 -153°; C5-C6-O7-H30 -3°; C2-N3-C11-Cl12 55°; N3-C11-S13-O14 -167° | 6.11 |
| 3 | C1-C2-N3-C4 -87°; C2-N3-C4-C5 -119°; C5-C6-O7-H30 0°; C2-N3-C11-Cl12 51°; N3-C11-S13-O14 177° | 10.92 |
| 4 | C1-C2-N3-C4 -82°; C2-N3-C4-C5 177°; C5-C6-O7-H30 2°; C2-N3-C11-Cl12 -108°; N3-C11-S13-O14 75° | 14.91 |
| 5 | C1-C2-N3-C4 68°; C2-N3-C4-C5 -157°; C5-C6-O7-H30 1°; C2-N3-C11-Cl12 64°; N3-C11-S13-O14 -162° | 15.07 |

CCN(c1cc(O)n(C)n1)[C@H](Cl)S(=O)(=O)[C@H]1CCO[C@@H](C)CC1:

| conformer | shape | relative energy (kJ/mol) |
| --- | --- | --- |
| 1 | C1-C2-N3-C4 65°; C2-N3-C4-C5 21°; C5-C6-O7-H30 4°; C2-N3-C11-Cl12 58°; N3-C11-S13-O14 -62° | 0.00 |
| 2 | C1-C2-N3-C4 -76°; C2-N3-C4-C5 166°; C5-C6-O7-H30 -1°; C2-N3-C11-Cl12 49°; N3-C11-S13-O14 54° | 1.84 |
| 3 | C1-C2-N3-C4 -86°; C2-N3-C4-C5 -173°; C5-C6-O7-H30 0°; C2-N3-C11-Cl12 61°; N3-C11-S13-O14 -57° | 7.30 |
| 4 | C1-C2-N3-C4 -81°; C2-N3-C4-C5 177°; C5-C6-O7-H30 2°; C2-N3-C11-Cl12 -111°; N3-C11-S13-O14 64° | 11.96 |
| 5 | C1-C2-N3-C4 -79°; C2-N3-C4-C5 170°; C5-C6-O7-H30 3°; C2-N3-C11-Cl12 -99°; N3-C11-S13-O14 -24° | 15.45 |